Bonds broken and formed, computed (gas phase, 298.15 K, bond dissociation enthalpies in kcal/mol, ±0.4 kcal/mol)

Sc1cscn1 + methane (C) -> methanethiol (CS) + c1cscn1; broken S-C in Sc1cscn1 89.5, C-H in methane (C) 104.7; formed S-C in methanethiol (CS) 74.4, C-H in c1cscn1 114.6; ΔH 194.2 - 189.0 = 5.2 kcal/mol